Calculated bond dissociation enthalpies (gas phase, 298.15 K, some bonds left out, ±0.4 kcal/mol)

**C=CCBCF**

bond: radicals formed; bond dissociation enthalpy (kcal/mol)
C-H: C=C[CH]BCF + [H]; 78.7
C-H: C=CCB[CH]F + [H]; 87.2
C-B: [CH2]C=C + [BH]CF; 90.1
C-C: [CH]=C + [CH2]BCF; 92.8
C-F: [CH2]BCC=C + [F]; 102.9
B-H: C=CC[B]CF + [H]; 104.7
C-H: C=[C]CBCF + [H]; 107.6
C-H: [CH]=CCBCF + [H]; 111.5

**C=CCBCSC**

C-S: [CH2]BCC=C + C[S]; 66.0
C-S: C=CCBC[S] + [CH3]; 72.7
C-H: C=C[CH]BCSC + [H]; 76.5
C-H: C=CCB[CH]SC + [H]; 77.8
C-C: [CH]=C + [CH2]BCSC; 90.2
C-H: [CH2]SCBCC=C + [H]; 93.4
B-H: C=CC[B]CSC + [H]; 104.0
C-H: C=[C]CBCSC + [H]; 107.4
C-H: [CH]=CCBCSC + [H]; 111.4

**C=CCCBC(=O)O**

C-C: [CH2]C=C + [CH2]BC(=O)O; 66.0
C-H: C=C[CH]CBC(=O)O + [H]; 80.5
C-O: C=CCCB[C]=O + [OH]; 82.4
C-H: C=CC[CH]BC(=O)O + [H]; 89.6
C-B: [BH]CCC=C + O=[C]O; 100.1
C-B: [CH2]CC=C + [BH]C(=O)O; 101.7
B-H: C=CCC[B]C(=O)O + [H]; 102.0
C-H: C=[C]CCBC(=O)O + [H]; 107.9
C-H: [CH]=CCCBC(=O)O + [H]; 111.2